Calculated electron affinities of radicals (isolated molecules, 298.15 K, ±0.02 eV)

{"radical": "Cc1ccc(C(O)[CH]C=O)cc1", "anion": "Cc1ccc(C(O)[CH-]C=O)cc1", "electron_affinity_ev": 2.414}
{"radical": "CN([CH]C(=O)O)C(=O)CBr", "anion": "CN([CH-]C(=O)O)C(=O)CBr", "electron_affinity_ev": 2.424}
{"radical": "Cc1ccc(C([O])CC=O)cc1", "anion": "Cc1ccc(C([O-])CC=O)cc1", "electron_affinity_ev": 2.696}
{"radical": "CN(CC(=O)O)C(=O)[CH]Br", "anion": "CN(CC(=O)O)C(=O)[CH-]Br", "electron_affinity_ev": 2.812}